# Calculated vibrations (gas phase, harmonic)

## CC(C)OC[C@@H]1CC[C@H]2CCS[C@@H]2OC1, C12H22O2S

Harmonic vibrations (cm^-1): 16, 36, 53, 79, 107, 155, 176, 192, 210, 212, 246, 266, 267, 298, 334, 362, 372, 425, 432, 451, 468, 512, 523, 548, 605, 705, 790, 839, 847, 858, 866, 908, 931, 939, 944, 949, 958, 984, 996, 1032, 1036, 1078, 1089, 1120, 1130, 1146, 1158, 1165, 1169, 1172, 1191, 1202, 1212, 1215, 1254, 1266, 1292, 1298, 1304, 1315, 1325, 1352, 1361, 1369, 1374, 1374, 1401, 1404, 1406, 1411, 1418, 1425, 1440, 1486, 1488, 1488, 1492, 1495, 1503, 1504, 1506, 1514, 1525, 2968, 2984, 2998, 3008, 3010, 3016, 3024, 3027, 3037, 3040, 3042, 3046, 3064, 3066, 3076, 3086, 3090, 3118, 3125, 3127, 3128, 3134
Zero-point energy: 867 kJ/mol
Entropy at 298.15 K (vibrations below 60 cm^-1 counted as 60): 526.5 J/(mol K)
Rotational constants (GHz): 1.449, 0.209, 0.197

## CN(C)c1ccc(C(C)(C)C)cc1, C12H19N

Harmonic vibrations (cm^-1): 42, 64, 74, 156, 162, 185, 216, 234, 264, 276, 290, 308, 331, 344, 365, 419, 440, 448, 454, 495, 522, 560, 648, 651, 746, 779, 820, 833, 862, 942, 952, 955, 960, 972, 972, 1026, 1047, 1054, 1085, 1133, 1141, 1156, 1160, 1201, 1228, 1240, 1246, 1270, 1314, 1334, 1359, 1375, 1398, 1400, 1428, 1443, 1459, 1484, 1486, 1490, 1494, 1496, 1503, 1509, 1512, 1518, 1525, 1536, 1565, 1610, 1666, 2976, 2982, 3026, 3027, 3032, 3087, 3089, 3101, 3102, 3108, 3109, 3114, 3116, 3131, 3140, 3174, 3196, 3218, 3220
Zero-point energy: 751 kJ/mol
Entropy at 298.15 K (vibrations below 60 cm^-1 counted as 60): 481.5 J/(mol K)
Rotational constants (GHz): 2.010, 0.395, 0.358

## CC(=O)NC[C@@H](CN)[N+](=O)[O-], C5H11N3O3

Harmonic vibrations (cm^-1): 23, 42, 58, 71, 80, 104, 187, 214, 223, 299, 321, 355, 440, 451, 538, 552, 606, 632, 677, 753, 849, 861, 899, 928, 960, 1010, 1036, 1062, 1114, 1127, 1166, 1214, 1268, 1287, 1312, 1354, 1375, 1399, 1408, 1418, 1435, 1469, 1481, 1494, 1509, 1550, 1603, 1673, 1739, 3034, 3060, 3088, 3101, 3122, 3145, 3150, 3171, 3510, 3599, 3666
Zero-point energy: 474 kJ/mol
Entropy at 298.15 K (vibrations below 60 cm^-1 counted as 60): 468.8 J/(mol K)
Rotational constants (GHz): 1.815, 0.676, 0.597

## ONCCOc1ccns1, C5H8N2O2S

Harmonic vibrations (cm^-1): 41, 44, 105, 129, 215, 256, 281, 318, 378, 418, 538, 544, 610, 624, 758, 781, 789, 828, 862, 870, 915, 938, 1029, 1064, 1089, 1124, 1179, 1241, 1265, 1275, 1305, 1350, 1364, 1400, 1420, 1466, 1485, 1505, 1517, 1575, 3039, 3063, 3101, 3120, 3199, 3250, 3483, 3841
Zero-point energy: 365 kJ/mol
Entropy at 298.15 K (vibrations below 60 cm^-1 counted as 60): 415.2 J/(mol K)
Rotational constants (GHz): 2.979, 0.530, 0.504

## CP(C)[C@@]1(C(N)=O)S[C@@H]2CCNC[C@@H]2[C@@H]1C(=O)NC1CCCCC1, C17H30N3O2PS

Harmonic vibrations (cm^-1): 11, 23, 35, 45, 59, 71, 88, 107, 124, 139, 144, 167, 168, 186, 209, 219, 219, 231, 243, 258, 272, 284, 296, 316, 329, 344, 350, 358, 371, 383, 418, 434, 443, 453, 485, 499, 516, 571, 579, 587, 600, 640, 661, 694, 706, 717, 728, 755, 780, 799, 800, 815, 822, 834, 852, 860, 865, 885, 894, 908, 913, 931, 938, 946, 968, 976, 986, 992, 1014, 1035, 1051, 1057, 1072, 1094, 1108, 1112, 1114, 1128, 1133, 1157, 1168, 1184, 1201, 1222, 1244, 1247, 1276, 1286, 1289, 1292, 1295, 1309, 1320, 1323, 1327, 1340, 1347, 1353, 1356, 1360, 1373, 1378, 1386, 1388, 1389, 1392, 1396, 1411, 1415, 1464, 1468, 1477, 1478, 1482, 1487, 1489, 1491, 1494, 1496, 1498, 1504, 1512, 1587, 1608, 1697, 1720, 3006, 3012, 3017, 3018, 3018, 3022, 3024, 3025, 3027, 3034, 3042, 3060, 3060, 3067, 3069, 3074, 3076, 3079, 3082, 3089, 3092, 3114, 3115, 3124, 3125, 3131, 3504, 3510, 3571, 3719
Zero-point energy: 1229 kJ/mol
Entropy at 298.15 K (vibrations below 60 cm^-1 counted as 60): 696.2 J/(mol K)
Rotational constants (GHz): 0.323, 0.145, 0.120